## Computed bonds broken and formed (gas phase, 298.15 K, bond dissociation enthalpies in kJ/mol, ±1.9 kJ/mol)

C#CCC1CCO1 + C → C#CCC + C1COC1
Broken: C-C in C#CCC1CCO1 324.2, C-H in C 438.0
Formed: C-C in C#CCC 330.1, C-H in C1COC1 397.3
ΔH = 762.2 - 727.4 = 34.8 kJ/mol

CN(C)C=NN + N → CN(C)N + C=NN
Broken: N-C in CN(C)C=NN 373.0, N-H in N 448.6
Formed: N-N in CN(C)N 260.9, C-H in C=NN 424.4
ΔH = 821.6 - 685.3 = 136.3 kJ/mol